## Calculated geometry and vibrations of CC(C)(C)c1cc(C(N)=O)ccn1, C10H14N2O (isolated molecules, Å, at the energy minimum)

27
CC(C)(C)c1cc(C(N)=O)ccn1
H 3.4187 -0.3775 1.2404
C 1.9726 -1.3584 -0.0019
H -0.8792 0.3578 -2.7567
H -1.9963 1.5800 -0.8242
H -3.0938 -1.9774 -0.8668
H -2.2925 -0.6981 -2.8672
H 2.6275 -2.1842 -0.2498
C -2.1161 -1.8506 -0.4004
H 3.4556 2.9406 2.6677
C -0.1072 -0.4117 -0.2380
C 2.4220 -0.3352 0.8252
H -3.3687 0.4853 -0.9696
C 1.5392 0.6950 1.1233
H -1.4851 -2.6950 -0.6696
N 0.7518 -1.4025 -0.5281
N 3.2174 2.1006 2.1712
O 1.0291 2.5139 2.5616
H -2.2511 -1.8505 0.6819
C -1.4842 -0.5373 -0.8707
C 1.8868 1.8541 2.0089
H 3.8843 1.7371 1.5178
H -0.6742 -1.3974 -2.6871
C 0.2556 0.6479 0.5905
C -1.3186 -0.5720 -2.3926
H -2.5622 0.6727 0.5854
H -0.4324 1.4400 0.8402
C -2.3989 0.6228 -0.4914

Harmonic vibrations (cm^-1): 37, 47, 123, 136, 157, 232, 249, 278, 293, 306, 327, 340, 351, 378, 381, 416, 467, 511, 545, 552, 600, 633, 726, 770, 777, 810, 863, 898, 938, 951, 958, 965, 987, 1009, 1050, 1053, 1098, 1125, 1141, 1188, 1244, 1247, 1273, 1305, 1330, 1376, 1393, 1400, 1425, 1442, 1484, 1494, 1497, 1504, 1509, 1513, 1532, 1608, 1625, 1649, 1763, 3029, 3030, 3034, 3102, 3104, 3109, 3111, 3130, 3133, 3169, 3200, 3232, 3601, 3735
Zero-point energy: 598.1 kJ/mol
Entropy at 298.15 K (vibrations below 60 cm^-1 counted as 60): 463.3 J/(mol K)
Rotational constants (GHz): 1.531, 0.493, 0.409